# Electron affinities of radicals (calculated, gas phase, 298.15 K, machine-learned potential, ±0.02 eV)

radical: anion | electron affinity (eV)
COC([O])CCCO: COC([O-])CCCO | 2.730